**Deprotonation enthalpies, calculated (gas phase, 298.15 K, ±0.017 eV)**

N#CC1C=N1:

ion formed	atom	deprotonation enthalpy (eV)
N#C[C-]1C=N1	C	16.106

NCC1C=N1:

ion formed	atom	deprotonation enthalpy (eV)
[NH-]CC1C=N1	N	17.017

Nc1ccc(C2C=N2)cc1:

ion formed	atom	deprotonation enthalpy (eV)
[NH-]c1ccc(C2C=N2)cc1	N	15.727

SC1C=N1:

ion formed	atom	deprotonation enthalpy (eV)
[S-]C1C=N1	S	14.960